Computed positions (Å) and forces (meV/Å, ±9), distorted molecules. Atoms in the order of the SMILES, hydrogens last

C=Cc1cc(C(=C)C)[nH]n1:

Energy above the relaxed shape: 10952 meV

| atom | x (Å) | y (Å) | z (Å) | Fx (meV/Å) | Fy (meV/Å) | Fz (meV/Å) |
| --- | --- | --- | --- | --- | --- | --- |
| C1 | 0.414 | -0.688 | -3.751 | -3450 | -1744 | 4778 |
| C2 | -0.417 | -1.214 | -2.796 | -6051 | -1241 | -1780 |
| C3 | -0.773 | -0.796 | -1.358 | 12117 | 2664 | -7245 |
| C4 | 0.352 | -0.059 | -0.455 | -206 | -546 | -7555 |
| C5 | -0.231 | -0.188 | 0.663 | -849 | 4990 | 6492 |
| C6 | 0.180 | 0.778 | 1.844 | -823 | -2951 | 4180 |
| C7 | -0.191 | 0.511 | 3.229 | -4842 | -10800 | -21535 |
| C8 | 1.364 | 1.626 | 1.741 | 1544 | -2976 | -11483 |
| N9 | -1.529 | -0.622 | 0.445 | -1506 | -1181 | 11609 |
| N10 | -1.582 | -1.255 | -0.629 | -8175 | -4834 | -417 |
| H11 | 0.536 | -0.970 | -4.693 | -176 | -1252 | -3790 |
| H12 | 1.214 | -0.389 | -3.258 | 3962 | 2576 | 1570 |
| H13 | -1.596 | -1.957 | -3.258 | 3615 | 2101 | 1248 |
| H14 | 1.092 | 0.626 | -0.885 | -71 | -750 | 714 |
| H15 | -1.355 | -0.154 | 3.119 | 3555 | 1427 | 797 |
| H16 | -0.220 | 0.910 | 3.962 | 620 | 9444 | 16037 |
| H17 | 1.470 | 2.210 | 2.450 | 1741 | 4477 | 7556 |
| H18 | 1.313 | 2.570 | 0.895 | -382 | -2733 | 1407 |
| H19 | 2.329 | 1.005 | 1.281 | -2230 | 1684 | 1761 |
| H20 | -2.015 | -1.120 | 1.479 | 1605 | 1644 | -4345 |

CN(CCN)C(=O)CCC#N:

Energy above the relaxed shape: 5918 meV

| atom | x (Å) | y (Å) | z (Å) | Fx (meV/Å) | Fy (meV/Å) | Fz (meV/Å) |
| --- | --- | --- | --- | --- | --- | --- |
| C1 | -0.710 | -0.820 | 1.707 | 3403 | -5440 | -16239 |
| N2 | -0.211 | 0.379 | 0.655 | -585 | -2593 | 11239 |
| C3 | 0.424 | 1.554 | 1.199 | 365 | -3436 | 6032 |
| C4 | 1.947 | 1.434 | 1.087 | -2002 | -1929 | -170 |
| N5 | 2.292 | 0.097 | 1.820 | 4471 | 2326 | 186 |
| C6 | -0.427 | 0.339 | -0.524 | -3007 | -1802 | -9919 |
| O7 | -0.172 | 1.285 | -1.255 | 688 | 1313 | -1545 |
| C8 | -1.127 | -0.894 | -1.224 | -3506 | 3296 | 426 |
| C9 | -1.354 | -0.682 | -2.813 | 7251 | -914 | 3933 |
| C10 | -1.875 | -1.883 | -3.233 | -3514 | -5626 | -5232 |
| N11 | -2.365 | -2.814 | -3.838 | 2148 | 3709 | 3048 |
| H12 | 0.186 | -1.454 | 1.548 | -581 | 82 | 824 |
| H13 | -1.541 | -1.433 | 1.381 | -471 | 841 | -79 |
| H14 | -0.704 | -0.445 | 2.482 | -390 | 6523 | 13656 |
| H15 | 0.029 | 1.560 | 2.456 | 1480 | 42 | -3376 |
| H16 | -0.011 | 2.372 | 0.839 | -1325 | 3401 | -1835 |
| H17 | 2.349 | 2.350 | 1.514 | 675 | -181 | -364 |
| H18 | 2.060 | 1.237 | -0.030 | 661 | 645 | 1514 |
| H19 | 2.377 | 0.320 | 2.877 | -393 | -269 | -2073 |
| H20 | 3.423 | 0.050 | 1.568 | -3571 | -326 | 876 |
| H21 | -2.179 | -1.085 | -0.713 | 1575 | 957 | -1132 |
| H22 | -0.745 | -1.792 | -0.990 | 2259 | -3115 | 409 |
| H23 | -1.816 | 0.180 | -2.884 | -3144 | 3777 | -855 |
| H24 | -0.254 | -0.373 | -3.230 | -2486 | -1278 | 674 |